## Calculated reaction thermochemistry (gas phase, 298.15 K, ±0.7 kcal/mol)

reaction: ΔH (kcal/mol) | ΔG (kcal/mol)
O=[N+]([O-])c1sc(S)nc1B(O)O + water, O ⇌ OB(O)c1csc(S)n1 + nitric acid, O[N+](=O)[O-]: 16.5 | 15.1
toluene, Cc1ccccc1 + OCc1ccnc(B(O)O)n1 ⇌ OB(O)c1nccc(C(O)c2ccccc2)n1 + methane, C: -5.7 | -1.8
OB(O)c1nccc(C(O)c2ccccc2Cl)n1 + hydrogen chloride, Cl ⇌ OB(O)c1nccc(C(O)c2ccccc2)n1 + chlorine, ClCl: 28.5 | 27.6
OB(O)c1ncnc(Cl)c1Br + hydrogen bromide, Br ⇌ OB(O)c1ncnc(Br)c1Br + hydrogen chloride, Cl: -0.3 | -0.2
OB(O)c1nc(Cl)nc(Br)c1Br + hydrogen chloride, Cl ⇌ OB(O)c1ncnc(Br)c1Br + chlorine, ClCl: 23.0 | 23.1